## Geometry and vibrations (computed, gas phase, Å, at the energy minimum)

### CCO[C@@H]1C[C@@H](C(C)C)c2nccnc2O1, C12H18N2O2

34
C12H18N2O2
H -2.992 0.398 -1.819
C 2.147 0.003 2.426
H -1.612 -0.179 -3.824
O -1.039 1.021 -1.563
H -1.327 1.539 -4.121
C 2.250 -0.178 0.916
H -2.696 2.117 -2.115
H 0.880 2.126 -0.173
H 3.104 -0.228 2.895
H -0.258 -4.190 1.440
H 4.279 0.548 0.760
H 1.085 -0.174 -0.872
C -1.936 -2.840 1.403
H 3.067 1.804 0.549
N 0.306 -2.287 0.861
C 0.903 -0.011 0.194
H -1.603 2.356 -0.115
H 2.563 -1.205 0.726
H -2.959 0.874 -4.268
H 3.373 0.648 -0.751
C -2.286 1.110 -2.249
C 0.286 1.376 0.346
C -2.029 0.819 -3.706
N -2.379 -1.606 1.147
C -1.112 1.386 -0.224
C -0.107 -1.048 0.620
O -1.970 0.505 0.501
H 1.397 -0.657 2.860
C -0.606 -3.184 1.247
H 1.896 1.031 2.692
H -2.668 -3.563 1.736
C 3.300 0.760 0.331
H 0.217 1.661 1.396
C -1.476 -0.732 0.752

Frequencies (harmonic, cm-1): 29, 56, 66, 74, 90, 130, 174, 198, 224, 241, 254, 264, 284, 309, 357, 375, 400, 445, 463, 506, 529, 563, 579, 618, 631, 720, 770, 814, 823, 846, 868, 885, 917, 925, 933, 967, 978, 980, 1013, 1035, 1051, 1090, 1106, 1128, 1155, 1161, 1178, 1188, 1194, 1209, 1218, 1251, 1286, 1300, 1304, 1309, 1336, 1370, 1375, 1381, 1393, 1405, 1409, 1414, 1424, 1448, 1457, 1486, 1493, 1494, 1494, 1505, 1510, 1514, 1517, 1536, 1593, 1615, 3009, 3028, 3029, 3034, 3049, 3051, 3065, 3067, 3072, 3099, 3107, 3110, 3115, 3123, 3132, 3137, 3182, 3200
Zero-point energy: 7.950 eV
Entropy at 298.15 K (vibrations below 60 cm^-1 counted as 60): 518.7 J/(mol K)
Rotational constants (GHz): 0.629, 0.479, 0.326

### ClC[C@@H]1CN1, C3H6ClN

11
C3H6ClN
C 0.583 -1.056 -0.619
H -0.515 1.420 1.580
H 0.891 -1.077 -1.660
C -0.663 0.555 0.951
N -1.090 0.767 -0.443
H -1.097 1.758 -0.654
H -1.117 -0.300 1.432
Cl 1.926 -1.757 0.332
H 1.083 1.051 -0.280
C 0.283 0.332 -0.155
H -0.285 -1.694 -0.484

Frequencies (harmonic, cm-1): 95, 210, 360, 414, 763, 813, 873, 890, 954, 968, 1025, 1114, 1136, 1160, 1244, 1276, 1282, 1303, 1449, 1497, 1523, 3096, 3135, 3155, 3170, 3229, 3529
Zero-point energy: 2.459 eV
Entropy at 298.15 K (vibrations below 60 cm^-1 counted as 60): 312.7 J/(mol K)
Rotational constants (GHz): 12.631, 2.056, 1.904

### CS[C@@H](C)Oc1cc(NC(=O)[C@@H]2CCNC2)nnc1OC(F)(F)F, C13H17F3N4O3S

41
C13H17F3N4O3S
C -0.424 -1.884 -3.308
H -1.962 -3.181 -2.439
S 1.770 -0.365 2.900
C -1.408 -3.074 -3.369
H 3.708 0.773 3.582
H 1.615 -1.889 -4.185
H 2.574 0.677 4.937
C -0.511 -4.294 -3.653
H -0.661 -1.152 -4.082
C -0.427 1.038 -0.910
N 0.687 -3.782 -4.317
H 1.441 -2.779 -2.664
F -1.827 5.404 0.929
C -0.412 -1.224 -1.951
C -0.269 0.624 0.423
N -0.574 2.295 -1.294
C -0.656 5.208 1.514
H -0.114 -0.740 5.155
O -0.352 -1.872 -0.921
C -0.292 1.614 1.372
F -0.637 5.895 2.646
H -0.135 -0.421 0.641
F 0.298 5.679 0.727
H 0.273 0.989 5.190
H 0.462 -3.571 -5.283
H -0.547 -0.581 2.702
O -0.456 3.907 1.863
C -0.451 2.935 0.894
O -0.196 1.463 2.699
C -0.304 0.220 4.683
N -0.434 0.146 -1.982
H -0.203 -4.751 -2.713
H -2.119 -2.925 -4.180
C 2.664 0.864 3.871
N -0.581 3.253 -0.360
H -0.996 -5.053 -4.261
H 2.315 1.864 3.627
C 0.957 -2.536 -3.611
H -0.528 0.604 -2.874
H -1.360 0.468 4.778
C 0.070 0.154 3.221

Frequencies (harmonic, cm-1): 10, 21, 26, 32, 34, 47, 49, 69, 79, 84, 95, 152, 158, 166, 186, 210, 217, 227, 257, 265, 284, 306, 309, 333, 385, 390, 414, 447, 469, 476, 528, 556, 592, 599, 616, 627, 633, 660, 672, 685, 722, 744, 748, 762, 766, 775, 833, 853, 859, 890, 899, 921, 946, 948, 955, 974, 981, 1003, 1030, 1039, 1047, 1068, 1073, 1093, 1129, 1148, 1164, 1199, 1210, 1223, 1245, 1246, 1256, 1264, 1275, 1277, 1308, 1312, 1332, 1341, 1350, 1358, 1359, 1366, 1408, 1417, 1469, 1470, 1476, 1482, 1490, 1490, 1495, 1498, 1510, 1513, 1541, 1621, 1637, 1748, 3054, 3054, 3058, 3059, 3060, 3064, 3070, 3119, 3126, 3132, 3139, 3148, 3152, 3155, 3268, 3499, 3616
Zero-point energy: 8.536 eV
Entropy at 298.15 K (vibrations below 60 cm^-1 counted as 60): 689.6 J/(mol K)
Rotational constants (GHz): 0.305, 0.108, 0.086